Calculated forces (±0.009 eV/Å), one bond to hydrogen stretched or pressed. Atoms in the order of the SMILES, hydrogens last

molecule                                        bond     relaxed length (Å)  length (Å)  force on H, away from its neighbour (eV/Å)  energy above the relaxed shape (eV)
CCc1ccc(Oc2ccccc2)s1                            C1–H15   1.090               0.958       6.379                                       0.366
CCc1ccc(N)s1                                    C2–H12   1.090               1.417       -4.376                                      0.972
CC(=O)NC#[N+][O-]                               C1–H9    1.084               1.301       -4.154                                      0.549
O=[N+]([O-])c1ccc([C@H]2CC[C@@H]2OC(F)(F)F)cc1  C10–H24  1.088               1.002       3.723                                       0.148
C[C@H](Cc1ccco1)OC(=O)CCCO                      C12–H26  1.088               1.307       -3.999                                      0.533
COP(=O)(OC)O[C@H]1CCC[C@@H]1N                   C10–H24  1.090               1.201       -2.586                                      0.157
C=C[C@H](C#N)C[C@H](C=C)S(C)(=O)=O              C9–H22   1.081               1.188       -2.804                                      0.167